Enthalpies of isomers (computed, isolated molecules, 298.15 K, machine-learned potential, ±0.3 kcal/mol)

**C15H15FN4O2S**

{"isomer": "COc1noc(NN)c1/C(C#CSC)=C(\\N)c1cccc(F)c1", "relative_enthalpy_kcal_per_mol": 1.6}
{"isomer": "COc1noc(NN)c1/C(C#CSC)=C(/N)c1cccc(F)c1", "relative_enthalpy_kcal_per_mol": 0.0}

**C9H14F2O2**

{"isomer": "O=C(O)C[C@H]1CC[C@@H](C(F)F)CC1", "relative_enthalpy_kcal_per_mol": 1.4}
{"isomer": "O=C(O)C[C@H]1CC[C@H](C(F)F)CC1", "relative_enthalpy_kcal_per_mol": 0.0}

**C20H33N3**

{"isomer": "NCC1(CN[C@@H]2C[C@@H](Cc3ccccc3)CCN2)CCCCC1", "relative_enthalpy_kcal_per_mol": 4.8}
{"isomer": "NCC1(CN[C@@H]2C[C@H](Cc3ccccc3)CCN2)CCCCC1", "relative_enthalpy_kcal_per_mol": 0.0}